**Bond lengths and angles, computed (isolated molecules, atoms numbered as in the SMILES, hydrogens last)**

**CN([C@H]1CCO[C@H]1S)[C@@H]1CC[C@H]2CCCN[C@@H]21**

bond,length (Å)
C1-N2,1.458
N2-C3,1.452
C3-C4,1.534
C4-C5,1.535
C5-O6,1.433
O6-C7,1.400
C7-S8,1.837
N2-C9,1.468
C9-C10,1.559
C10-C11,1.540
C11-C12,1.522
C12-C13,1.517
C13-C14,1.532
C14-C15,1.526
C15-N16,1.464
N16-C17,1.449
C7-C3,1.539
C17-C9,1.542
C17-C12,1.522

angle,value (degrees)
C1-N2-C3,111.4
C1-N2-C9,114.3
C3-N2-C9,110.6
N2-C3-C4,113.9
N2-C3-C7,115.8
C4-C3-C7,101.1
C3-C4-C5,103.8
C4-C5-O6,106.5
C5-O6-C7,107.5
O6-C7-S8,111.9
O6-C7-C3,103.5
S8-C7-C3,112.2
N2-C9-C10,116.6
N2-C9-C17,114.5

**CN([C@H]1CCO[C@@H]1S)[C@@H]1CC[C@H]2CCCN[C@H]21**

bond,length (Å)
C1-N2,1.458
N2-C3,1.462
C3-C4,1.550
C4-C5,1.533
C5-O6,1.430
O6-C7,1.399
C7-S8,1.836
N2-C9,1.472
C9-C10,1.540
C10-C11,1.544
C11-C12,1.540
C12-C13,1.526
C13-C14,1.525
C14-C15,1.519
C15-N16,1.459
N16-C17,1.461
C7-C3,1.533
C17-C9,1.531
C17-C12,1.529

angle,value (degrees)
C1-N2-C3,112.5
C1-N2-C9,109.0
C3-N2-C9,114.4
N2-C3-C4,116.3
N2-C3-C7,111.6
C4-C3-C7,102.1
C3-C4-C5,104.9
C4-C5-O6,106.3
C5-O6-C7,107.3
O6-C7-S8,112.7
O6-C7-C3,106.7
S8-C7-C3,107.2
N2-C9-C10,109.6
N2-C9-C17,114.2

**CN([C@H]1CCO[C@@H]1S)[C@@H]1CC[C@@H]2CCCN[C@@H]21**

bond,length (Å)
C1-N2,1.457
N2-C3,1.460
C3-C4,1.549
C4-C5,1.523
C5-O6,1.427
O6-C7,1.402
C7-S8,1.831
N2-C9,1.458
C9-C10,1.538
C10-C11,1.544
C11-C12,1.540
C12-C13,1.526
C13-C14,1.527
C14-C15,1.521
C15-N16,1.454
N16-C17,1.451
C7-C3,1.544
C17-C9,1.528
C17-C12,1.529

angle,value (degrees)
C1-N2-C3,113.1
C1-N2-C9,110.9
C3-N2-C9,112.0
N2-C3-C4,117.6
N2-C3-C7,111.3
C4-C3-C7,103.0
C3-C4-C5,103.3
C4-C5-O6,104.5
C5-O6-C7,106.3
O6-C7-S8,113.0
O6-C7-C3,107.1
S8-C7-C3,107.6
N2-C9-C10,113.1
N2-C9-C17,114.2

**CN([C@H]1CCSC1)[C@H](COc1ccc[nH]1)OC(F)(F)F**

bond,length (Å)
C1-N2,1.459
N2-C3,1.466
C3-C4,1.528
C4-C5,1.521
C5-S6,1.824
S6-C7,1.816
N2-C8,1.410
C8-C9,1.516
C9-O10,1.411
O10-C11,1.353
C11:C12,1.372
C12:C13,1.431
C13:C14,1.367
C14:N15,1.380
C8-O16,1.488
O16-C17,1.330
C17-F18,1.321
C17-F19,1.344
C17-F20,1.342
C7-C3,1.528
N15:C11,1.360

angle,value (degrees)
C1-N2-C3,113.1
C1-N2-C8,114.1
C3-N2-C8,114.0
N2-C3-C4,113.0
N2-C3-C7,110.9
C4-C3-C7,104.5
C3-C4-C5,106.5
C4-C5-S6,106.1
C5-S6-C7,93.8
S6-C7-C3,106.4
N2-C8-C9,115.2
N2-C8-O16,111.4
C9-C8-O16,103.5
C8-C9-O10,107.9

**CN([C@H]1CCSC1)[C@@H](COc1ccc[nH]1)OC(F)(F)F**

bond,length (Å)
C1-N2,1.461
N2-C3,1.474
C3-C4,1.526
C4-C5,1.522
C5-S6,1.823
S6-C7,1.826
N2-C8,1.417
C8-C9,1.527
C9-O10,1.416
O10-C11,1.364
C11:C12,1.372
C12:C13,1.425
C13:C14,1.373
C14:N15,1.371
C8-O16,1.483
O16-C17,1.332
C17-F18,1.340
C17-F19,1.344
C17-F20,1.322
C7-C3,1.530
N15:C11,1.365

angle,value (degrees)
C1-N2-C3,114.7
C1-N2-C8,113.2
C3-N2-C8,112.4
N2-C3-C4,112.6
N2-C3-C7,110.9
C4-C3-C7,103.2
C3-C4-C5,107.2
C4-C5-S6,105.0
C5-S6-C7,93.8
S6-C7-C3,106.6
N2-C8-C9,115.1
N2-C8-O16,111.0
C9-C8-O16,103.9
C8-C9-O10,113.0

**CN([C@H]1CCSC1)[C@H]1C[C@H]2CCCCN[C@H]2S1**

bond,length (Å)
C1-N2,1.457
N2-C3,1.471
C3-C4,1.530
C4-C5,1.525
C5-S6,1.826
S6-C7,1.820
N2-C8,1.433
C8-C9,1.518
C9-C10,1.521
C10-C11,1.529
C11-C12,1.531
C12-C13,1.529
C13-C14,1.521
C14-N15,1.462
N15-C16,1.460
C16-S17,1.815
C7-C3,1.524
S17-C8,1.881
C16-C10,1.535

angle,value (degrees)
C1-N2-C3,110.1
C1-N2-C8,114.3
C3-N2-C8,115.8
N2-C3-C4,109.0
N2-C3-C7,115.1
C4-C3-C7,103.2
C3-C4-C5,106.3
C4-C5-S6,106.0
C5-S6-C7,93.2
S6-C7-C3,106.5
N2-C8-C9,115.3
N2-C8-S17,115.1
C9-C8-S17,103.6
C8-C9-C10,107.4